Bonds broken and formed, computed (gas phase, 298.15 K, bond dissociation enthalpies in kJ/mol, from a machine-learned potential, ±2 kJ/mol)

CSCC(=O)CCc1ccccc1 + N -> CSCC(=O)CCN + c1ccccc1
Broken: C-C in CSCC(=O)CCc1ccccc1 437.2, N-H in N 448.6
Formed: C-N in CSCC(=O)CCN 363.1, C-H in c1ccccc1 471.0
ΔH = 885.8 - 834.1 = 51.7 kJ/mol